## Calculated geometry (gas phase, Å, at the energy minimum)

23
C7H13NO2
O 1.245 -0.143 1.670
H -2.377 -2.332 -1.049
O 1.615 1.776 0.552
C -0.497 0.305 -2.301
C 0.952 -0.763 0.421
N -1.410 -0.146 0.765
C 1.784 1.751 2.954
H 0.830 1.821 3.476
H -0.061 -1.713 -1.727
C -0.489 -0.576 0.004
H 0.497 0.716 -2.128
H -0.587 0.052 -3.357
H -2.355 -1.671 -2.690
H -1.225 1.081 -2.066
H 2.216 2.741 2.856
H 1.616 -0.377 -0.351
H 1.149 -1.824 0.564
C -2.188 -1.437 -1.639
C -0.769 -0.929 -1.436
H -2.904 -0.678 -1.330
H -1.029 0.068 1.687
H 2.434 1.102 3.534
C 1.553 1.175 1.591

Structure: CC(=O)OCC(=N)C(C)C

17
C5H8ClNO2
H -0.612 1.463 0.396
C -1.297 -0.351 -0.520
O 0.534 -0.129 1.062
Cl -3.684 0.903 -0.182
C 1.594 0.280 0.321
H -1.379 0.319 1.511
C -0.719 0.410 0.652
O 1.491 1.036 -0.608
H 3.696 0.025 0.230
H -2.006 1.215 -1.790
H 2.796 -1.418 0.757
C -2.391 0.333 -1.282
H -2.830 -0.355 -1.993
H 3.005 -0.077 1.870
C 2.863 -0.334 0.823
H -0.144 -1.824 -0.335
N -0.917 -1.495 -0.914

Structure: CC(=O)OCC(=N)CCl

27
C11H13NO2
H -2.315 -1.680 -4.673
C 1.078 -0.008 0.941
C 1.030 0.851 3.204
C 1.704 0.226 2.161
C -0.943 0.146 -0.551
H 1.037 0.939 5.351
H 1.639 -0.500 0.158
C 1.709 1.127 4.515
H -0.930 -2.195 -5.678
C -0.150 -0.571 -1.618
H -0.843 1.718 3.796
H 2.025 2.169 4.575
H 2.592 0.503 4.638
C -1.300 -1.449 -4.984
H -2.471 0.301 -1.638
O 0.727 -1.830 -3.741
H 0.169 -1.553 -1.268
C -0.298 1.237 2.994
H -1.954 1.306 1.623
H 2.731 -0.086 2.301
H 0.748 -0.007 -1.876
O -0.968 -0.717 -2.775
C -0.928 1.009 1.783
N -2.145 0.541 -0.704
C -0.386 -1.381 -3.799
H -1.313 -0.476 -5.473
C -0.245 0.381 0.736

Structure: CC(=O)OCC(=N)c1ccc(C)cc1

24
C10H10ClNO2
H -1.269 0.669 -4.674
Cl 0.495 -0.931 5.712
H 0.564 -2.451 3.320
C 0.398 -1.416 3.062
C -0.020 -0.323 -1.061
C -0.318 0.142 -4.680
H -0.193 2.295 2.160
C 0.046 0.313 1.401
H -0.386 2.123 -1.268
O 0.044 -1.762 -3.246
C -0.027 1.261 2.426
N -0.301 1.988 -0.263
C -0.133 -0.581 -3.382
H 0.944 -0.829 -1.017
O -0.188 0.279 -2.340
H 0.471 0.883 -4.800
H -0.288 -0.570 -5.496
H 0.321 -1.785 0.968
C -0.107 0.755 -0.007
H 0.053 1.614 4.545
C 0.109 0.884 3.751
C 0.259 -1.025 1.734
C 0.321 -0.457 4.059
H -0.794 -1.076 -0.906

Structure: CC(=O)OCC(=N)c1ccc(Cl)cc1

20
C6H12BrN
C -0.575 -0.517 0.859
H 1.208 1.509 1.203
H -0.429 2.126 -1.363
H 1.828 1.547 -0.453
C 1.367 0.912 0.305
H 1.134 -1.876 0.892
H 0.754 0.212 -2.251
C 0.299 -0.441 -1.505
Br -0.766 -3.274 0.147
H -1.972 0.673 1.330
N -1.573 -0.225 1.594
H -0.064 -2.094 2.201
H -0.626 -0.843 -1.916
H 2.071 0.115 0.542
C 0.084 -1.838 1.159
C -0.879 1.536 -0.564
H 0.977 -1.275 -1.333
H -1.020 2.199 0.290
C 0.036 0.362 -0.229
H -1.855 1.193 -0.907

Structure: CC(C)(C)C(=N)CBr

23
C7H14ClN
H 1.150 2.005 0.585
H -2.082 -0.067 0.591
C -1.595 0.433 -0.249
H 1.745 -1.827 -1.218
N 0.168 1.927 0.330
H -1.922 2.213 -1.435
C -2.357 1.694 -0.587
H -2.403 2.376 0.253
Cl -4.043 1.283 -1.031
H 2.755 -0.993 0.886
H -1.647 -0.264 -1.086
C 2.119 -0.110 0.829
C -0.155 0.713 0.114
C 1.060 -0.978 -1.247
H 2.657 0.640 0.249
C 0.146 -1.615 0.992
H 1.976 0.268 1.841
H -0.765 -1.983 0.521
H -0.100 -1.281 2.001
C 0.790 -0.487 0.181
H 1.516 -0.192 -1.849
H 0.148 -1.305 -1.743
H 0.840 -2.451 1.071

Structure: CC(C)(C)C(=N)CCCl